**Bond lengths and angles of c1cnc2nc(CCC[C@H]3CCC[C@@H]4CCC[C@H]34)nnc2c1 (computed, isolated molecules, atoms numbered as in the SMILES, hydrogens last)**

| bond | length (Å) |
| --- | --- |
| C1:C2 | 1.419 |
| C2:N3 | 1.313 |
| N3:C4 | 1.358 |
| C4:N5 | 1.351 |
| N5:C6 | 1.313 |
| C6-C7 | 1.496 |
| C7-C8 | 1.532 |
| C8-C9 | 1.524 |
| C9-C10 | 1.526 |
| C10-C11 | 1.536 |
| C11-C12 | 1.538 |
| C12-C13 | 1.523 |
| C13-C14 | 1.523 |
| C14-C15 | 1.529 |
| C15-C16 | 1.524 |
| C16-C17 | 1.529 |
| C17-C18 | 1.545 |
| C6:N19 | 1.377 |
| N19:N20 | 1.293 |
| N20:C21 | 1.362 |
| C21:C22 | 1.412 |
| C22:C1 | 1.366 |
| C21:C4 | 1.406 |
| C18-C10 | 1.529 |
| C18-C14 | 1.560 |
| C1-H23 | 1.080 |
| C2-H24 | 1.083 |
| C7-H25 | 1.089 |
| C7-H26 | 1.091 |
| C8-H27 | 1.092 |
| C8-H28 | 1.091 |
| C9-H29 | 1.096 |
| C9-H30 | 1.093 |
| C10-H31 | 1.098 |
| C11-H32 | 1.094 |
| C11-H33 | 1.091 |
| C12-H34 | 1.090 |
| C12-H35 | 1.093 |
| C13-H36 | 1.094 |
| C13-H37 | 1.091 |
| C14-H38 | 1.095 |
| C15-H39 | 1.094 |
| C15-H40 | 1.090 |
| C16-H41 | 1.093 |
| C16-H42 | 1.089 |
| C17-H43 | 1.089 |
| C17-H44 | 1.094 |
| C18-H45 | 1.094 |
| C22-H46 | 1.081 |

| angle | value (degrees) |
| --- | --- |
| C2-C1-C22 | 118.8 |
| C1-C2-N3 | 125.2 |
| C2-N3-C4 | 116.4 |
| N3-C4-N5 | 117.7 |
| N3-C4-C21 | 122.7 |
| N5-C4-C21 | 119.6 |
| C4-N5-C6 | 115.6 |
| N5-C6-C7 | 119.6 |
| N5-C6-N19 | 126.0 |
| C7-C6-N19 | 114.4 |
| C6-C7-C8 | 111.4 |
| C7-C8-C9 | 112.6 |
| C8-C9-C10 | 113.8 |
| C9-C10-C11 | 111.3 |